Calculated electron affinities of radicals (gas phase, 298.15 K, ±0.5 kcal/mol)

radical: anion | electron affinity (kcal/mol)
- COc1ccc2c([S])c[nH]c2c1: COc1ccc2c([S-])c[nH]c2c1 | 43.8
- COc1ccc2c(c1)[N]C=C2: COc1ccc2cc[n-]c2c1 | 53.5
- COc1ccc2c(c1)[N]C=C2S: COc1ccc2c(S)c[n-]c2c1 | 56.3